**Calculated geometry and vibrations (gas phase, Å, at the energy minimum)**

**C[C@@]1(/C=N\O)[C@@]2(Br)CCOC[C@@]12CO, C9H14BrNO3**

Harmonic vibrations (cm^-1): 78, 100, 119, 127, 155, 172, 180, 210, 222, 247, 266, 283, 298, 344, 360, 410, 421, 444, 507, 540, 558, 585, 596, 663, 686, 742, 819, 852, 892, 903, 932, 940, 973, 999, 1024, 1063, 1070, 1101, 1120, 1147, 1156, 1177, 1210, 1238, 1259, 1280, 1285, 1330, 1333, 1364, 1372, 1382, 1393, 1411, 1417, 1442, 1457, 1485, 1494, 1505, 1508, 1514, 1522, 1698, 2992, 2997, 3044, 3047, 3062, 3096, 3112, 3115, 3120, 3121, 3160, 3175, 3760, 3827
Zero-point energy: 604 kJ/mol
Entropy at 298.15 K (vibrations below 60 cm^-1 counted as 60): 487.8 J/(mol K)
Rotational constants (GHz): 0.610, 0.514, 0.389

28
C9H14BrNO3
H 0.6805 -1.5408 -2.2162
Br 0.6758 1.8251 -2.2565
H 1.4634 1.9958 1.1979
O -0.9285 -2.3895 -1.3459
H 0.2563 -1.9718 1.1038
C 0.6620 0.9700 -0.5173
O 1.7818 -0.7051 1.4631
H -1.7202 -2.0968 -0.8808
C 0.9582 -1.3738 0.5271
H -1.0728 1.8943 1.8168
H 1.5704 -2.0570 -0.0738
C 2.6285 0.2296 0.8253
H -1.7466 0.2656 1.9196
C -0.6834 0.6493 0.1042
C -1.9049 1.0229 -0.6613
O -2.9523 -0.8213 0.0205
H 3.3735 0.5290 1.5590
C -0.8829 0.8430 1.5962
C 1.8290 1.4266 0.3426
H -0.0171 0.5144 2.1624
H -1.9231 1.9523 -1.2176
C 0.2094 -0.4639 -0.4357
C -0.2115 -1.2160 -1.6789
H -0.7888 -0.5761 -2.3472
H 2.4742 2.0845 -0.2355
N -3.0151 0.3945 -0.7011
H -3.8568 -1.1374 -0.0513
H 3.1409 -0.2474 -0.0193

**C[C@@]1(/C=N\O)CC[C@H](Br)N1, C6H11BrN2O**

Harmonic vibrations (cm^-1): 43, 85, 124, 178, 238, 249, 269, 297, 334, 377, 407, 433, 516, 531, 614, 674, 717, 789, 846, 862, 875, 902, 944, 963, 979, 1017, 1036, 1099, 1146, 1161, 1203, 1239, 1252, 1272, 1330, 1338, 1347, 1365, 1385, 1407, 1455, 1485, 1494, 1505, 1508, 1703, 3040, 3057, 3073, 3118, 3124, 3143, 3151, 3169, 3174, 3600, 3845
Zero-point energy: 458 kJ/mol
Entropy at 298.15 K (vibrations below 60 cm^-1 counted as 60): 422.5 J/(mol K)
Rotational constants (GHz): 1.412, 0.715, 0.561

21
C6H11BrN2O
Br -1.7541 2.4724 -0.3470
H 1.8711 1.4890 -1.2407
H 2.0187 0.5857 0.9938
N -1.9661 -1.3247 1.1594
H -0.3777 1.6990 -2.2888
H 1.4241 -1.8982 1.1267
C 1.0305 -1.6150 0.1504
H -2.8594 -2.4280 -0.0481
H 0.4411 -2.4404 -0.2415
C -0.2433 1.3940 -1.2596
H 1.1247 2.8291 -0.3508
H -1.1970 -0.4364 -1.3286
C -0.9320 -0.5885 1.2748
C 1.0232 0.8807 0.6693
O -2.0304 -1.9485 -0.1053
H 0.5433 1.4162 1.4866
N -0.3423 0.0238 -1.0578
C 1.0522 1.7705 -0.5765
H -0.8674 -0.1046 2.2424
H 1.8637 -1.4224 -0.5245
C 0.1771 -0.3536 0.2658

**C[C@@]1(/C=N/O)CC[C@H](/C=N/O)C1, C8H14N2O2**

Harmonic vibrations (cm^-1): 32, 67, 99, 129, 174, 204, 226, 231, 245, 280, 325, 356, 390, 402, 412, 454, 466, 516, 559, 596, 696, 808, 846, 889, 912, 932, 959, 961, 965, 976, 990, 1014, 1027, 1076, 1102, 1120, 1161, 1218, 1233, 1248, 1274, 1288, 1297, 1312, 1322, 1330, 1356, 1367, 1410, 1440, 1446, 1484, 1494, 1500, 1506, 1512, 1700, 1702, 3029, 3039, 3043, 3068, 3083, 3091, 3092, 3105, 3106, 3112, 3114, 3122, 3842, 3848
Zero-point energy: 579 kJ/mol
Entropy at 298.15 K (vibrations below 60 cm^-1 counted as 60): 460.4 J/(mol K)
Rotational constants (GHz): 1.189, 0.626, 0.494

26
C8H14N2O2
H 0.6199 1.6233 -3.5903
H -2.2909 1.5055 1.8393
C -0.9053 0.8247 0.3328
H 2.2587 -4.4848 -0.9075
H 0.9442 -1.5081 -1.2673
C 1.0894 -1.8470 -0.2420
H -1.1952 -0.6215 1.8945
C -0.8064 -0.6121 0.8746
C 0.3418 1.4727 0.9375
H 1.9517 0.5043 -0.1224
O -0.1319 1.1634 -3.2103
H 0.1278 1.6947 1.9856
C -2.2037 1.5077 0.7527
H -2.2287 2.5405 0.4054
H -1.6544 0.2466 -1.6927
H 0.9462 -1.4973 1.8117
H 0.6121 2.4026 0.4409
C 1.4337 0.4051 0.8307
H 2.1794 0.4923 1.6181
C -0.8619 0.7821 -1.1690
N 0.0624 1.3507 -1.8314
N 1.5944 -2.9920 -0.0092
H -3.0719 0.9911 0.3412
C 0.7005 -0.9635 0.8954
H -1.3968 -1.3246 0.2961
O 1.8848 -3.6567 -1.2146

**C[C@@]1(/C=N/O)CCO[C@H](C(F)F)O1, C7H11F2NO3**

Harmonic vibrations (cm^-1): 52, 61, 103, 120, 145, 183, 204, 234, 285, 303, 346, 356, 364, 408, 415, 476, 514, 516, 525, 581, 666, 703, 786, 894, 921, 948, 972, 986, 994, 1036, 1049, 1111, 1121, 1141, 1144, 1160, 1197, 1214, 1264, 1279, 1290, 1302, 1344, 1363, 1385, 1389, 1410, 1414, 1442, 1474, 1486, 1502, 1507, 1522, 1708, 2996, 3014, 3050, 3074, 3124, 3126, 3130, 3132, 3133, 3136, 3842
Zero-point energy: 497 kJ/mol
Entropy at 298.15 K (vibrations below 60 cm^-1 counted as 60): 465.5 J/(mol K)
Rotational constants (GHz): 1.429, 0.442, 0.389

24
C7H11F2NO3
H -0.8882 0.2399 2.9018
H -1.5382 1.7441 -1.2898
C -0.9087 0.0020 1.8423
H -1.9550 -0.0483 1.5224
C 0.3722 -3.0267 0.3077
O 0.4715 -0.8171 -0.4201
N 1.5352 2.3882 -0.7207
O -0.3166 -1.2859 1.7110
H 2.7465 3.7331 -1.1547
H -2.1114 0.1755 -0.7262
H -0.6076 1.9940 1.0668
H 1.4638 0.8382 -2.0795
C -1.2804 0.6896 -1.2046
C -0.1227 1.0189 1.0356
H 1.3912 -2.9959 0.6880
H -1.1499 0.2766 -2.2035
H -1.3232 -1.7523 -0.0136
C 0.0177 0.5498 -0.4108
C 1.0991 1.2769 -1.1538
O 2.4937 2.9171 -1.5918
F -0.3467 -3.9164 1.0269
F 0.3856 -3.4551 -0.9745
C -0.2989 -1.6703 0.3744
H 0.8709 1.1241 1.4668